Computed bond lengths and angles (gas phase, atoms numbered as in the SMILES, hydrogens last)

COc1cc(F)cc(NB(O)O)c1F

bond	length (Å)
C1-O2	1.416
O2-C3	1.351
C3:C4	1.392
C4:C5	1.385
C5-F6	1.346
C5:C7	1.376
C7:C8	1.400
C8-N9	1.390
N9-B10	1.421
B10-O11	1.370
B10-O12	1.373
C8:C13	1.389
C13-F14	1.347
C13:C3	1.392

angle	value (degrees)
C1-O2-C3	116.4
O2-C3-C4	125.1
O2-C3-C13	116.1
C4-C3-C13	118.8
C3-C4-C5	117.5
C4-C5-F6	117.4
C4-C5-C7	124.4
F6-C5-C7	118.1
C5-C7-C8	118.1
C7-C8-N9	124.1
C7-C8-C13	118.2
N9-C8-C13	117.8
C8-N9-B10	131.3
N9-B10-O11	120.3

O[C@@H](c1conc1F)[C@@]12NCCCC[C@H]1CCN2

bond	length (Å)
O1-C2	1.418
C2-C3	1.491
C3:C4	1.356
C4:O5	1.343
O5:N6	1.389
N6:C7	1.300
C7-F8	1.319
C2-C9	1.558
C9-N10	1.467
N10-C11	1.461
C11-C12	1.531
C12-C13	1.528
C13-C14	1.536
C14-C15	1.523
C15-C16	1.528
C16-C17	1.533
C17-N18	1.470
C7:C3	1.417
C15-C9	1.540
N18-C9	1.454

angle	value (degrees)
O1-C2-C3	106.8
O1-C2-C9	107.2
C3-C2-C9	115.5
C2-C3-C4	128.9
C2-C3-C7	130.0
C4-C3-C7	101.0
C3-C4-O5	111.3
C4-O5-N6	109.1
O5-N6-C7	103.8
N6-C7-F8	119.5
N6-C7-C3	114.8
F8-C7-C3	125.7
C2-C9-N10	104.6
C2-C9-C15	117.2

O[C@@H](c1conc1F)[C@]12NCCCC[C@@H]1CCN2

bond	length (Å)
O1-C2	1.413
C2-C3	1.502
C3:C4	1.358
C4:O5	1.344
O5:N6	1.389
N6:C7	1.300
C7-F8	1.318
C2-C9	1.554
C9-N10	1.460
N10-C11	1.470
C11-C12	1.527
C12-C13	1.531
C13-C14	1.542
C14-C15	1.518
C15-C16	1.525
C16-C17	1.520
C17-N18	1.476
C7:C3	1.418
C15-C9	1.544
N18-C9	1.476

angle	value (degrees)
O1-C2-C3	111.3
O1-C2-C9	110.0
C3-C2-C9	111.4
C2-C3-C4	130.8
C2-C3-C7	128.4
C4-C3-C7	100.9
C3-C4-O5	111.2
C4-O5-N6	109.2
O5-N6-C7	103.7
N6-C7-F8	119.7
N6-C7-C3	115.0
F8-C7-C3	125.3
C2-C9-N10	113.3
C2-C9-C15	113.6

O[C@@H](c1conc1F)[C@]12NCCCC[C@H]1CCN2

bond	length (Å)
O1-C2	1.412
C2-C3	1.499
C3:C4	1.355
C4:O5	1.345
O5:N6	1.388
N6:C7	1.300
C7-F8	1.320
C2-C9	1.564
C9-N10	1.462
N10-C11	1.465
C11-C12	1.523
C12-C13	1.522
C13-C14	1.526
C14-C15	1.531
C15-C16	1.532
C16-C17	1.535
C17-N18	1.475
C7:C3	1.419
C15-C9	1.538
N18-C9	1.462

angle	value (degrees)
O1-C2-C3	109.9
O1-C2-C9	107.1
C3-C2-C9	115.5
C2-C3-C4	128.6
C2-C3-C7	130.4
C4-C3-C7	100.9
C3-C4-O5	111.3
C4-O5-N6	109.1
O5-N6-C7	103.9
N6-C7-F8	119.5
N6-C7-C3	114.8
F8-C7-C3	125.7
C2-C9-N10	106.4
C2-C9-C15	113.5

CC(=O)Oc1cc(C(C)=O)ccn1

bond	length (Å)
C1-C2	1.496
C2=O3	1.198
C2-O4	1.365
O4-C5	1.384
C5:C6	1.392
C6:C7	1.387
C7-C8	1.501
C8-C9	1.505
C8=O10	1.212
C7:C11	1.396
C11:C12	1.382
C12:N13	1.342
N13:C5	1.313

angle	value (degrees)
C1-C2-O3	126.5
C1-C2-O4	109.8
O3-C2-O4	123.7
C2-O4-C5	118.1
O4-C5-C6	120.5
O4-C5-N13	114.3
C6-C5-N13	125.1
C5-C6-C7	117.4
C6-C7-C8	122.2
C6-C7-C11	118.6
C8-C7-C11	119.1
C7-C8-C9	118.4
C7-C8-O10	119.8
C9-C8-O10	121.8

C=C(CO/C=C/[N+](=O)[O-])NC(C)=O

bond	length (Å)
C1=C2	1.336
C2-C3	1.495
C3-O4	1.435
O4-C5	1.334
C5=C6	1.338
C6-N7	1.443
N7=O8	1.224
N7-O9	1.225
C2-N10	1.400
N10-C11	1.375
C11-C12	1.509
C11=O13	1.213

angle	value (degrees)
C1-C2-C3	120.9
C1-C2-N10	126.6
C3-C2-N10	112.4
C2-C3-O4	108.4
C3-O4-C5	116.4
O4-C5-C6	126.4
C5-C6-N7	118.5
C6-N7-O8	119.4
C6-N7-O9	115.8
O8-N7-O9	124.9
C2-N10-C11	127.1
N10-C11-C12	114.1
N10-C11-O13	123.2
C12-C11-O13	122.7